**Calculated proton affinities (isolated molecules, 298.15 K, ±2 kJ/mol)**

CSC(C)CC[N+](=O)[O-]

| ion formed | atom | proton affinity (kJ/mol) |
| --- | --- | --- |
| C[SH+]C(C)CC[N+](=O)[O-] | S | 844 |

CSCCC(C)C(C)C

| ion formed | atom | proton affinity (kJ/mol) |
| --- | --- | --- |
| C[SH+]CCC(C)C(C)C | S | 858 |

CSCCC(C)C1CC1

| ion formed | atom | proton affinity (kJ/mol) |
| --- | --- | --- |
| C[SH+]CCC(C)C1CC1 | S | 859 |

CSCCC(C)C=O

| ion formed | atom | proton affinity (kJ/mol) |
| --- | --- | --- |
| C[SH+]CCC(C)C=O | S | 872 |